Electron affinities of radicals (calculated, isolated molecules, 298.15 K, machine-learned potential, ±0.4 kcal/mol):

radical,anion,electron affinity (kcal/mol)
CP(C)C=CC[O],CP(C)C=CC[O-],52.7